# Bond strengths, computed (gas phase, 298.15 K, ±0.5 kcal/mol)

## C#CCC(=O)NCCN

{"bond": "C-C", "radicals_formed": "[C]#C + [CH2]C(=O)NCCN", "bond_dissociation_enthalpy_kcal_per_mol": 122.1}
{"bond": "C-C", "radicals_formed": "C#C[CH2] + NCCN[C]=O", "bond_dissociation_enthalpy_kcal_per_mol": 77.0}
{"bond": "C-N", "radicals_formed": "C#CC[C]=O + [NH]CCN", "bond_dissociation_enthalpy_kcal_per_mol": 100.2}
{"bond": "C-N", "radicals_formed": "C#CCC([NH])=O + [CH2]CN", "bond_dissociation_enthalpy_kcal_per_mol": 100.7}
{"bond": "C-C", "radicals_formed": "C#CCC(=O)N[CH2] + [CH2]N", "bond_dissociation_enthalpy_kcal_per_mol": 77.6}
{"bond": "C-N", "radicals_formed": "C#CCC(=O)NC[CH2] + [NH2]", "bond_dissociation_enthalpy_kcal_per_mol": 87.7}
{"bond": "C-H", "radicals_formed": "[C]#CCC(=O)NCCN + [H]", "bond_dissociation_enthalpy_kcal_per_mol": 133.5}
{"bond": "C-H", "radicals_formed": "C#C[CH]C(=O)NCCN + [H]", "bond_dissociation_enthalpy_kcal_per_mol": 86.8}
{"bond": "N-H", "radicals_formed": "C#CCC(=O)[N]CCN + [H]", "bond_dissociation_enthalpy_kcal_per_mol": 109.6}
{"bond": "C-H", "radicals_formed": "C#CCC(=O)N[CH]CN + [H]", "bond_dissociation_enthalpy_kcal_per_mol": 92.4}
{"bond": "C-H", "radicals_formed": "C#CCC(=O)NC[CH]N + [H]", "bond_dissociation_enthalpy_kcal_per_mol": 94.3}
{"bond": "N-H", "radicals_formed": "C#CCC(=O)NCC[NH] + [H]", "bond_dissociation_enthalpy_kcal_per_mol": 100.1}

## C#CCC(=O)NCCl

{"bond": "C-C", "radicals_formed": "[C]#C + [CH2]C(=O)NCCl", "bond_dissociation_enthalpy_kcal_per_mol": 123.4}
{"bond": "C-C", "radicals_formed": "C#C[CH2] + O=[C]NCCl", "bond_dissociation_enthalpy_kcal_per_mol": 78.3}
{"bond": "C-N", "radicals_formed": "C#CC[C]=O + [NH]CCl", "bond_dissociation_enthalpy_kcal_per_mol": 98.8}
{"bond": "C-N", "radicals_formed": "C#CCC([NH])=O + [CH2]Cl", "bond_dissociation_enthalpy_kcal_per_mol": 97.2}
{"bond": "C-Cl", "radicals_formed": "C#CCC(=O)N[CH2] + [Cl]", "bond_dissociation_enthalpy_kcal_per_mol": 77.8}
{"bond": "C-H", "radicals_formed": "[C]#CCC(=O)NCCl + [H]", "bond_dissociation_enthalpy_kcal_per_mol": 133.8}
{"bond": "C-H", "radicals_formed": "C#C[CH]C(=O)NCCl + [H]", "bond_dissociation_enthalpy_kcal_per_mol": 86.5}
{"bond": "N-H", "radicals_formed": "C#CCC(=O)[N]CCl + [H]", "bond_dissociation_enthalpy_kcal_per_mol": 112.5}
{"bond": "C-H", "radicals_formed": "C#CCC(=O)N[CH]Cl + [H]", "bond_dissociation_enthalpy_kcal_per_mol": 94.7}

## C#CCC(=O)NCN

{"bond": "C-C", "radicals_formed": "[C]#C + [CH2]C(=O)NCN", "bond_dissociation_enthalpy_kcal_per_mol": 122.1}
{"bond": "C-C", "radicals_formed": "C#C[CH2] + NCN[C]=O", "bond_dissociation_enthalpy_kcal_per_mol": 77.3}
{"bond": "C-N", "radicals_formed": "C#CC[C]=O + [NH]CN", "bond_dissociation_enthalpy_kcal_per_mol": 100.0}
{"bond": "C-N", "radicals_formed": "C#CCC([NH])=O + [CH2]N", "bond_dissociation_enthalpy_kcal_per_mol": 95.2}
{"bond": "C-N", "radicals_formed": "C#CCC(=O)N[CH2] + [NH2]", "bond_dissociation_enthalpy_kcal_per_mol": 82.9}
{"bond": "C-H", "radicals_formed": "[C]#CCC(=O)NCN + [H]", "bond_dissociation_enthalpy_kcal_per_mol": 133.6}
{"bond": "C-H", "radicals_formed": "C#C[CH]C(=O)NCN + [H]", "bond_dissociation_enthalpy_kcal_per_mol": 86.7}
{"bond": "N-H", "radicals_formed": "C#CCC(=O)[N]CN + [H]", "bond_dissociation_enthalpy_kcal_per_mol": 110.8}
{"bond": "C-H", "radicals_formed": "C#CCC(=O)N[CH]N + [H]", "bond_dissociation_enthalpy_kcal_per_mol": 93.6}
{"bond": "N-H", "radicals_formed": "C#CCC(=O)NC[NH] + [H]", "bond_dissociation_enthalpy_kcal_per_mol": 102.3}

## C#CCC(=O)NCS

{"bond": "C-C", "radicals_formed": "[C]#C + [CH2]C(=O)NCS", "bond_dissociation_enthalpy_kcal_per_mol": 121.7}
{"bond": "C-C", "radicals_formed": "C#C[CH2] + O=[C]NCS", "bond_dissociation_enthalpy_kcal_per_mol": 78.3}
{"bond": "C-N", "radicals_formed": "C#CC[C]=O + [NH]CS", "bond_dissociation_enthalpy_kcal_per_mol": 99.5}
{"bond": "C-N", "radicals_formed": "C#CCC([NH])=O + [CH2]S", "bond_dissociation_enthalpy_kcal_per_mol": 93.1}
{"bond": "C-S", "radicals_formed": "C#CCC(=O)N[CH2] + [SH]", "bond_dissociation_enthalpy_kcal_per_mol": 68.7}
{"bond": "C-H", "radicals_formed": "[C]#CCC(=O)NCS + [H]", "bond_dissociation_enthalpy_kcal_per_mol": 133.7}
{"bond": "C-H", "radicals_formed": "C#C[CH]C(=O)NCS + [H]", "bond_dissociation_enthalpy_kcal_per_mol": 86.6}
{"bond": "N-H", "radicals_formed": "C#CCC(=O)[N]CS + [H]", "bond_dissociation_enthalpy_kcal_per_mol": 110.2}
{"bond": "C-H", "radicals_formed": "C#CCC(=O)N[CH]S + [H]", "bond_dissociation_enthalpy_kcal_per_mol": 92.0}
{"bond": "S-H", "radicals_formed": "C#CCC(=O)NC[S] + [H]", "bond_dissociation_enthalpy_kcal_per_mol": 88.5}